Computed bond strengths (isolated molecules, 298.15 K, ±2 kJ/mol)

C=CC1CCN(C(C)(C)C)C(=O)C1

bond: radicals formed, bond dissociation enthalpy (kJ/mol)
C-H: [CH]=CC1CCN(C(C)(C)C)C(=O)C1 + [H] (hydrogen atom), 466
C-H: C=[C]C1CCN(C(C)(C)C)C(=O)C1 + [H] (hydrogen atom), 453
C-H: [CH2]C(C)(C)N1CCC(C=C)CC1=O + [H] (hydrogen atom), 427
C-H: C=CC1[CH]CN(C(C)(C)C)C(=O)C1 + [H] (hydrogen atom), 419
C-C: [CH]=C (vinyl radical) + CC(C)(C)N1CC[CH]CC1=O, 414
C-H: C=CC1[CH]C(=O)N(C(C)(C)C)CC1 + [H] (hydrogen atom), 396
C-H: C=CC1C[CH]N(C(C)(C)C)C(=O)C1 + [H] (hydrogen atom), 379
C-N: C=CC1CC[N]C(=O)C1 + C[C](C)C (tert-butyl radical), 360
C-H: C=C[C]1CCN(C(C)(C)C)C(=O)C1 + [H] (hydrogen atom), 346
C-C: C=CC1CCN([C](C)C)C(=O)C1 + [CH3] (methyl radical), 344

C=CC1CCN(C(C)C)C(=O)C1

C-H: [CH]=CC1CCN(C(C)C)C(=O)C1 + [H] (hydrogen atom), 466
C-H: C=[C]C1CCN(C(C)C)C(=O)C1 + [H] (hydrogen atom), 451
C-H: [CH2]C(C)N1CCC(C=C)CC1=O + [H] (hydrogen atom), 424
C-H: C=CC1[CH]CN(C(C)C)C(=O)C1 + [H] (hydrogen atom), 418
C-C: [CH]=C (vinyl radical) + CC(C)N1CC[CH]CC1=O, 413
C-H: C=CC1CCN([C](C)C)C(=O)C1 + [H] (hydrogen atom), 402
C-H: C=CC1[CH]C(=O)N(C(C)C)CC1 + [H] (hydrogen atom), 394
C-N: C=CC1CC[N]C(=O)C1 + C[CH]C (isopropyl radical), 383
C-H: C=CC1C[CH]N(C(C)C)C(=O)C1 + [H] (hydrogen atom), 379
C-C: C=CC1CCN([CH]C)C(=O)C1 + [CH3] (methyl radical), 350
C-H: C=C[C]1CCN(C(C)C)C(=O)C1 + [H] (hydrogen atom), 349

C=CC1CCN(C(N)=O)C(=O)C1

N-H: C=CC1CCN(C([NH])=O)C(=O)C1 + [H] (hydrogen atom), 476
C-H: [CH]=CC1CCN(C(N)=O)C(=O)C1 + [H] (hydrogen atom), 466
C-H: C=[C]C1CCN(C(N)=O)C(=O)C1 + [H] (hydrogen atom), 453
C-N: C=CC1CCN([C]=O)C(=O)C1 + [NH2] (amino radical), 433
C-N: C=CC1CC[N]C(=O)C1 + N[C]=O, 419
C-H: C=CC1[CH]CN(C(N)=O)C(=O)C1 + [H] (hydrogen atom), 414
C-C: [CH]=C (vinyl radical) + NC(=O)N1CC[CH]CC1=O, 410
C-H: C=CC1C[CH]N(C(N)=O)C(=O)C1 + [H] (hydrogen atom), 393
C-H: C=CC1[CH]C(=O)N(C(N)=O)CC1 + [H] (hydrogen atom), 388
C-H: C=C[C]1CCN(C(N)=O)C(=O)C1 + [H] (hydrogen atom), 343

C=CC1CCN(C=C)C(=O)C1

C-H: C=[C]N1CCC(C=C)CC1=O + [H] (hydrogen atom), 469
C-H: [CH]=CN1CCC(C=C)CC1=O + [H] (hydrogen atom), 468
C-H: [CH]=CC1CCN(C=C)C(=O)C1 + [H] (hydrogen atom), 466
C-H: C=[C]C1CCN(C=C)C(=O)C1 + [H] (hydrogen atom), 452
C-N: C=CC1CC[N]C(=O)C1 + [CH]=C (vinyl radical), 451
C-C: [CH]=C (vinyl radical) + C=CN1CC[CH]CC1=O, 419
C-H: C=CC1[CH]CN(C=C)C(=O)C1 + [H] (hydrogen atom), 418
C-H: C=CC1[CH]C(=O)N(C=C)CC1 + [H] (hydrogen atom), 392
C-H: C=CC1C[CH]N(C=C)C(=O)C1 + [H] (hydrogen atom), 389
C-H: C=C[C]1CCN(C=C)C(=O)C1 + [H] (hydrogen atom), 351

C=CC1CCN(C=O)C(=O)C1

C-H: [CH]=CC1CCN(C=O)C(=O)C1 + [H] (hydrogen atom), 465
C-H: C=[C]C1CCN(C=O)C(=O)C1 + [H] (hydrogen atom), 452
C-H: C=CC1[CH]CN(C=O)C(=O)C1 + [H] (hydrogen atom), 418
C-N: C=CC1CC[N]C(=O)C1 + [CH]=O (formyl radical), 415
C-C: [CH]=C (vinyl radical) + O=CN1CC[CH]CC1=O, 412
C-H: C=CC1CCN([C]=O)C(=O)C1 + [H] (hydrogen atom), 406
C-H: C=CC1C[CH]N(C=O)C(=O)C1 + [H] (hydrogen atom), 390
C-H: C=CC1[CH]C(=O)N(C=O)CC1 + [H] (hydrogen atom), 388
C-H: C=C[C]1CCN(C=O)C(=O)C1 + [H] (hydrogen atom), 350

C=CC1CCN(CN)C(=O)C1

C-H: [CH]=CC1CCN(CN)C(=O)C1 + [H] (hydrogen atom), 464
C-H: C=[C]C1CCN(CN)C(=O)C1 + [H] (hydrogen atom), 452
N-H: C=CC1CCN(C[NH])C(=O)C1 + [H] (hydrogen atom), 424
C-H: C=CC1[CH]CN(CN)C(=O)C1 + [H] (hydrogen atom), 417
C-C: [CH]=C (vinyl radical) + NCN1CC[CH]CC1=O, 416
C-H: C=CC1[CH]C(=O)N(CN)CC1 + [H] (hydrogen atom), 395
C-H: C=CC1CCN([CH]N)C(=O)C1 + [H] (hydrogen atom), 394
C-H: C=CC1C[CH]N(CN)C(=O)C1 + [H] (hydrogen atom), 378
C-N: C=CC1CC[N]C(=O)C1 + [CH2]N, 373
C-H: C=C[C]1CCN(CN)C(=O)C1 + [H] (hydrogen atom), 349
C-N: [CH2]N1CCC(C=C)CC1=O + [NH2] (amino radical), 344

C=CC1CCN(Cc2ccccc2)C(=O)C1

C-H: C=CC1CCN(Cc2cc[c]cc2)C(=O)C1 + [H] (hydrogen atom), 472
C-H: C=CC1CCN(Cc2[c]cccc2)C(=O)C1 + [H] (hydrogen atom), 471
C-H: C=CC1CCN(Cc2c[c]ccc2)C(=O)C1 + [H] (hydrogen atom), 470
C-H: [CH]=CC1CCN(Cc2ccccc2)C(=O)C1 + [H] (hydrogen atom), 465
C-H: C=[C]C1CCN(Cc2ccccc2)C(=O)C1 + [H] (hydrogen atom), 451
C-H: C=CC1[CH]CN(Cc2ccccc2)C(=O)C1 + [H] (hydrogen atom), 419
C-C: [CH]=C (vinyl radical) + O=C1C[CH]CCN1Cc1ccccc1, 419
C-C: [CH2]N1CCC(C=C)CC1=O + [c]1ccccc1 (phenyl radical), 406
C-H: C=CC1[CH]C(=O)N(Cc2ccccc2)CC1 + [H] (hydrogen atom), 396
C-H: C=CC1C[CH]N(Cc2ccccc2)C(=O)C1 + [H] (hydrogen atom), 383
C-H: C=CC1CCN([CH]c2ccccc2)C(=O)C1 + [H] (hydrogen atom), 372
C-H: C=C[C]1CCN(Cc2ccccc2)C(=O)C1 + [H] (hydrogen atom), 352
C-N: C=CC1CC[N]C(=O)C1 + [CH2]c1ccccc1 (benzyl radical), 343

C=CC1CCN(Cl)C(=O)C1

C-H: [CH]=CC1CCN(Cl)C(=O)C1 + [H] (hydrogen atom), 465
C-H: C=[C]C1CCN(Cl)C(=O)C1 + [H] (hydrogen atom), 454
C-H: C=CC1[CH]CN(Cl)C(=O)C1 + [H] (hydrogen atom), 422
C-C: [CH]=C (vinyl radical) + O=C1C[CH]CCN1Cl, 418
C-H: C=CC1[CH]C(=O)N(Cl)CC1 + [H] (hydrogen atom), 399
C-H: C=CC1C[CH]N(Cl)C(=O)C1 + [H] (hydrogen atom), 390
C-H: C=C[C]1CCN(Cl)C(=O)C1 + [H] (hydrogen atom), 352
Cl-N: C=CC1CC[N]C(=O)C1 + [Cl] (chlorine atom), 265